**Torsional profiles of CC1(c2ccc([N+](=O)[O-])cc2)OCCO1, calculated (isolated molecules, the rest relaxed at each angle, atoms numbered as in the SMILES, hydrogens last, ±0.4 kJ/mol)**

C1-C2-C3-C4 angle (degrees)	energy (kJ/mol)
0	14
30	12
60	3
90	0
120	3
150	11
180	14
210	11
240	3
270	0
300	3
330	12